Calculated tautomers (isolated molecules, 298.15 K, ±0.5 kcal/mol):

tautomer A: tautomer B | ΔH (A to B) (kcal/mol) | ΔG (A to B) (kcal/mol)
- CC(=O)OCOC(=O)CN(C)C: C=C(O)OCOC(O)=CN(C)C | 47.3 | 48.0
- CC(=O)OCOC(=O)CN(C)C: C=C(O)OCOC(=O)CN(C)C | 23.4 | 25.0
- CC(=O)OCOC(=O)CN(C)C: CC(=O)OCOC(O)=CN(C)C | 20.6 | 20.8